Conformers of COCOC(=O)[C@@H](O)C#N (calculated, gas phase, atoms numbered as in the SMILES, hydrogens last, ±0.4 kJ/mol):

| conformer | shape | energy above the lowest (kJ/mol) |
| --- | --- | --- |
| 1 | C1-O2-C3-O4 71°; O2-C3-O4-C5 -175°; C3-O4-C5-O6 -4°; O4-C5-C7-O8 174°; C5-C7-O8-H17 12°; hydrogen bond O8-H···O6 2.07 Å | 0.0 |
| 2 | C1-O2-C3-O4 -77°; O2-C3-O4-C5 102°; C3-O4-C5-O6 -3°; O4-C5-C7-O8 170°; C5-C7-O8-H17 17°; hydrogen bond O8-H···O6 2.09 Å | 0.7 |
| 3 | C1-O2-C3-O4 -72°; O2-C3-O4-C5 179°; C3-O4-C5-O6 -2°; O4-C5-C7-O8 168°; C5-C7-O8-H17 19°; hydrogen bond O8-H···O6 2.09 Å | 3.2 |
| 4 | C1-O2-C3-O4 -168°; O2-C3-O4-C5 82°; C3-O4-C5-O6 3°; O4-C5-C7-O8 173°; C5-C7-O8-H17 15°; hydrogen bond O8-H···O6 2.09 Å | 10.4 |
| 5 | C1-O2-C3-O4 -73°; O2-C3-O4-C5 178°; C3-O4-C5-O6 1°; O4-C5-C7-O8 -42°; C5-C7-O8-H17 49° | 11.0 |